Bond strengths (calculated, isolated molecules, 298.15 K, from a machine-learned potential, ±0.5 kcal/mol)

CCC1CCCCCC1C(=O)c1nn[nH]n1:

{"bond": "N-H", "radicals_formed": "CCC1CCCCCC1C(=O)C1=N[N]N=N1 + hydrogen atom, [H]", "bond_dissociation_enthalpy_kcal_per_mol": 113.0}
{"bond": "C-C", "radicals_formed": "CCC1CCCCCC1[C]=O + [c]1nn[nH]n1", "bond_dissociation_enthalpy_kcal_per_mol": 104.1}
{"bond": "C-H", "radicals_formed": "[CH2]CC1CCCCCC1C(=O)c1nn[nH]n1 + hydrogen atom, [H]", "bond_dissociation_enthalpy_kcal_per_mol": 100.6}
{"bond": "C-H", "radicals_formed": "C[CH]C1CCCCCC1C(=O)c1nn[nH]n1 + hydrogen atom, [H]", "bond_dissociation_enthalpy_kcal_per_mol": 98.5}
{"bond": "C-H", "radicals_formed": "CCC1CC[CH]CCC1C(=O)c1nn[nH]n1 + hydrogen atom, [H]", "bond_dissociation_enthalpy_kcal_per_mol": 98.2}
{"bond": "C-H", "radicals_formed": "CCC1CCC[CH]CC1C(=O)c1nn[nH]n1 + hydrogen atom, [H]", "bond_dissociation_enthalpy_kcal_per_mol": 97.7}
{"bond": "C-H", "radicals_formed": "CCC1[CH]CCCCC1C(=O)c1nn[nH]n1 + hydrogen atom, [H]", "bond_dissociation_enthalpy_kcal_per_mol": 96.9}
{"bond": "C-H", "radicals_formed": "CCC1C[CH]CCCC1C(=O)c1nn[nH]n1 + hydrogen atom, [H]", "bond_dissociation_enthalpy_kcal_per_mol": 96.9}
{"bond": "C-H", "radicals_formed": "CCC1CCCC[CH]C1C(=O)c1nn[nH]n1 + hydrogen atom, [H]", "bond_dissociation_enthalpy_kcal_per_mol": 95.1}
{"bond": "C-H", "radicals_formed": "CC[C]1CCCCCC1C(=O)c1nn[nH]n1 + hydrogen atom, [H]", "bond_dissociation_enthalpy_kcal_per_mol": 93.0}
{"bond": "C-C", "radicals_formed": "methyl radical, [CH3] + [CH2]C1CCCCCC1C(=O)c1nn[nH]n1", "bond_dissociation_enthalpy_kcal_per_mol": 89.7}
{"bond": "C-H", "radicals_formed": "CCC1CCCCC[C]1C(=O)c1nn[nH]n1 + hydrogen atom, [H]", "bond_dissociation_enthalpy_kcal_per_mol": 85.7}
{"bond": "C-C", "radicals_formed": "ethyl radical, [CH2]C + O=C(c1nn[nH]n1)C1[CH]CCCCC1", "bond_dissociation_enthalpy_kcal_per_mol": 84.9}
{"bond": "C-C", "radicals_formed": "CCC1[CH]CCCCC1 + O=[C]c1nn[nH]n1", "bond_dissociation_enthalpy_kcal_per_mol": 84.4}

CCC1CCCCS1:

{"bond": "C-H", "radicals_formed": "[CH2]CC1CCCCS1 + hydrogen atom, [H]", "bond_dissociation_enthalpy_kcal_per_mol": 101.4}
{"bond": "C-H", "radicals_formed": "CCC1C[CH]CCS1 + hydrogen atom, [H]", "bond_dissociation_enthalpy_kcal_per_mol": 99.0}
{"bond": "C-H", "radicals_formed": "CCC1CC[CH]CS1 + hydrogen atom, [H]", "bond_dissociation_enthalpy_kcal_per_mol": 98.4}
{"bond": "C-H", "radicals_formed": "C[CH]C1CCCCS1 + hydrogen atom, [H]", "bond_dissociation_enthalpy_kcal_per_mol": 98.0}
{"bond": "C-H", "radicals_formed": "CCC1[CH]CCCS1 + hydrogen atom, [H]", "bond_dissociation_enthalpy_kcal_per_mol": 97.9}
{"bond": "C-H", "radicals_formed": "CCC1CCC[CH]S1 + hydrogen atom, [H]", "bond_dissociation_enthalpy_kcal_per_mol": 93.2}
{"bond": "C-H", "radicals_formed": "CC[C]1CCCCS1 + hydrogen atom, [H]", "bond_dissociation_enthalpy_kcal_per_mol": 92.6}
{"bond": "C-C", "radicals_formed": "methyl radical, [CH3] + [CH2]C1CCCCS1", "bond_dissociation_enthalpy_kcal_per_mol": 89.3}
{"bond": "C-C", "radicals_formed": "ethyl radical, [CH2]C + [CH]1CCCCS1", "bond_dissociation_enthalpy_kcal_per_mol": 82.6}

CCC1CCCN1C(=O)C1CCCC1:

{"bond": "C-H", "radicals_formed": "[CH2]CC1CCCN1C(=O)C1CCCC1 + hydrogen atom, [H]", "bond_dissociation_enthalpy_kcal_per_mol": 101.0}
{"bond": "C-H", "radicals_formed": "C[CH]C1CCCN1C(=O)C1CCCC1 + hydrogen atom, [H]", "bond_dissociation_enthalpy_kcal_per_mol": 99.2}
{"bond": "C-H", "radicals_formed": "CCC1[CH]CCN1C(=O)C1CCCC1 + hydrogen atom, [H]", "bond_dissociation_enthalpy_kcal_per_mol": 99.0}
{"bond": "C-H", "radicals_formed": "CCC1C[CH]CN1C(=O)C1CCCC1 + hydrogen atom, [H]", "bond_dissociation_enthalpy_kcal_per_mol": 98.6}
{"bond": "C-H", "radicals_formed": "CCC1CCCN1C(=O)C1[CH]CCC1 + hydrogen atom, [H]", "bond_dissociation_enthalpy_kcal_per_mol": 96.9}
{"bond": "C-H", "radicals_formed": "CCC1CCCN1C(=O)C1C[CH]CC1 + hydrogen atom, [H]", "bond_dissociation_enthalpy_kcal_per_mol": 96.8}
{"bond": "C-H", "radicals_formed": "CC[C]1CCCN1C(=O)C1CCCC1 + hydrogen atom, [H]", "bond_dissociation_enthalpy_kcal_per_mol": 93.0}
{"bond": "C-H", "radicals_formed": "CCC1CCCN1C(=O)[C]1CCCC1 + hydrogen atom, [H]", "bond_dissociation_enthalpy_kcal_per_mol": 91.9}
{"bond": "C-N", "radicals_formed": "CCC1CCC[N]1 + O=[C]C1CCCC1", "bond_dissociation_enthalpy_kcal_per_mol": 91.4}
{"bond": "C-H", "radicals_formed": "CCC1CC[CH]N1C(=O)C1CCCC1 + hydrogen atom, [H]", "bond_dissociation_enthalpy_kcal_per_mol": 90.7}
{"bond": "C-C", "radicals_formed": "methyl radical, [CH3] + [CH2]C1CCCN1C(=O)C1CCCC1", "bond_dissociation_enthalpy_kcal_per_mol": 90.2}
{"bond": "C-C", "radicals_formed": "CCC1CCCN1[C]=O + [CH]1CCCC1", "bond_dissociation_enthalpy_kcal_per_mol": 83.3}
{"bond": "C-C", "radicals_formed": "ethyl radical, [CH2]C + O=C(C1CCCC1)N1[CH]CCC1", "bond_dissociation_enthalpy_kcal_per_mol": 81.1}

CCC1CCCNC1:

{"bond": "C-H", "radicals_formed": "[CH2]CC1CCCNC1 + hydrogen atom, [H]", "bond_dissociation_enthalpy_kcal_per_mol": 100.8}
{"bond": "C-H", "radicals_formed": "CCC1C[CH]CNC1 + hydrogen atom, [H]", "bond_dissociation_enthalpy_kcal_per_mol": 100.1}
{"bond": "C-H", "radicals_formed": "CCC1[CH]CCNC1 + hydrogen atom, [H]", "bond_dissociation_enthalpy_kcal_per_mol": 99.1}
{"bond": "C-H", "radicals_formed": "C[CH]C1CCCNC1 + hydrogen atom, [H]", "bond_dissociation_enthalpy_kcal_per_mol": 98.6}
{"bond": "C-H", "radicals_formed": "CC[C]1CCCNC1 + hydrogen atom, [H]", "bond_dissociation_enthalpy_kcal_per_mol": 98.5}
{"bond": "N-H", "radicals_formed": "CCC1CCC[N]C1 + hydrogen atom, [H]", "bond_dissociation_enthalpy_kcal_per_mol": 94.9}
{"bond": "C-H", "radicals_formed": "CCC1CC[CH]NC1 + hydrogen atom, [H]", "bond_dissociation_enthalpy_kcal_per_mol": 91.9}
{"bond": "C-H", "radicals_formed": "CCC1[CH]NCCC1 + hydrogen atom, [H]", "bond_dissociation_enthalpy_kcal_per_mol": 91.8}
{"bond": "C-C", "radicals_formed": "methyl radical, [CH3] + [CH2]C1CCCNC1", "bond_dissociation_enthalpy_kcal_per_mol": 89.3}
{"bond": "C-C", "radicals_formed": "ethyl radical, [CH2]C + [CH]1CCCNC1", "bond_dissociation_enthalpy_kcal_per_mol": 88.9}